## Bond dissociation enthalpies, calculated (gas phase, 298.15 K, some bonds left out, ±1.9 kJ/mol)

### C1=NC1C1CO1

bond,radicals formed,bond dissociation enthalpy (kJ/mol)
C-C,[CH]1C=N1 + [CH]1CO1,421.4
C-H,[C]1=NC1C1CO1 + [H],416.6
C-H,C1=N[C]1C1CO1 + [H],431.0
C-H,C1=NC1[C]1CO1 + [H],424.1
C-H,[CH]1OC1C1C=N1 + [H],437.4

### C1=NC1c1ccccc1

bond,radicals formed,bond dissociation enthalpy (kJ/mol)
C-C,[CH]1C=N1 + [c]1ccccc1,455.9
C-H,[C]1=NC1c1ccccc1 + [H],396.3
C-H,C1=N[C]1c1ccccc1 + [H],404.9
C-H,[c]1ccccc1C1C=N1 + [H],472.6
C-H,[c]1cccc(C2C=N2)c1 + [H],471.0
C-H,[c]1ccc(C2C=N2)cc1 + [H],472.9

### C1=NC1c1ccco1

bond,radicals formed,bond dissociation enthalpy (kJ/mol)
C-C,[CH]1C=N1 + [c]1ccco1,488.1
C-H,C1=N[C]1c1ccco1 + [H],403.4
C-H,[c]1ccoc1C1C=N1 + [H],503.0
C-H,[c]1coc(C2C=N2)c1 + [H],501.6
C-H,[c]1ccc(C2C=N2)o1 + [H],502.4